Enthalpies of homolysis, computed (isolated molecules, 298.15 K, ±2 kJ/mol)

CN(CC(N)=O)[N+](=O)[O-]

bond	radicals formed	enthalpy of homolysis (kJ/mol)
N-H	CN(CC([NH])=O)[N+](=O)[O-] + hydrogen atom ([H])	472.8
C-N	CN(C[C]=O)[N+](=O)[O-] + amino radical ([NH2])	418.3
C-H	[CH2]N(CC(N)=O)[N+](=O)[O-] + hydrogen atom ([H])	392.4
C-H	CN([CH]C(N)=O)[N+](=O)[O-] + hydrogen atom ([H])	371.3
C-N	methyl radical ([CH3]) + NC(=O)C[N][N+](=O)[O-]	358.1
C-N	C[N][N+](=O)[O-] + [CH2]C(N)=O	341.2
C-C	[CH2]N(C)[N+](=O)[O-] + N[C]=O	333.0
N-N	C[N]CC(N)=O + O=[N+][O-]	186.8

COCc1cnn[nH]1

bond	radicals formed	enthalpy of homolysis (kJ/mol)
C-H	COCc1[c]nn[nH]1 + hydrogen atom ([H])	500.5
C-C	[CH2]OC + [c]1cnn[nH]1	454.0
N-H	COCC1=CN=N[N]1 + hydrogen atom ([H])	450.6
C-H	[CH2]OCc1cnn[nH]1 + hydrogen atom ([H])	407.0
C-O	methyl radical ([CH3]) + [O]Cc1cnn[nH]1	354.0
C-H	CO[CH]c1cnn[nH]1 + hydrogen atom ([H])	353.8
C-O	methoxy radical (C[O]) + [CH2]c1cnn[nH]1	307.1

CC(=O)c1coc(C)n1

bond	radicals formed	enthalpy of homolysis (kJ/mol)
C-H	CC(=O)c1[c]oc(C)n1 + hydrogen atom ([H])	511.0
C-C	CC(=O)c1co[c]n1 + methyl radical ([CH3])	478.4
C-C	acetyl radical (C[C]=O) + Cc1n[c]co1	440.7
C-H	[CH2]C(=O)c1coc(C)n1 + hydrogen atom ([H])	400.4
C-H	[CH2]c1nc(C(C)=O)co1 + hydrogen atom ([H])	380.9
C-C	methyl radical ([CH3]) + Cc1nc([C]=O)co1	367.2

O=CC(CO)CC(=O)O

bond	radicals formed	enthalpy of homolysis (kJ/mol)
O-H	[O]C(=O)CC(C=O)CO + hydrogen atom ([H])	462.3
C-O	O=[C]CC(C=O)CO + hydroxyl radical ([OH])	461.6
O-H	[O]CC(C=O)CC(=O)O + hydrogen atom ([H])	445.3
C-O	[CH2]C(C=O)CC(=O)O + hydroxyl radical ([OH])	397.8
C-H	O=CC([CH]C(=O)O)CO + hydrogen atom ([H])	393.1
C-C	[CH2]C(C=O)CO + O=[C]O	388.3
C-H	O=CC([CH]O)CC(=O)O + hydrogen atom ([H])	388.0
C-H	O=[C]C(CO)CC(=O)O + hydrogen atom ([H])	375.9
C-H	O=C[C](CO)CC(=O)O + hydrogen atom ([H])	372.8
C-C	formyl radical ([CH]=O) + O=C(O)C[CH]CO	345.6
C-C	O=C[CH]CC(=O)O + [CH2]O	329.4
C-C	O=C[CH]CO + [CH2]C(=O)O	325.4